# Calculated conformers (isolated molecules, atoms numbered as in the SMILES, hydrogens last, ±0.1 kcal/mol)

## CC(=O)N[C@H]1C[C@@H](c2ccccc2)OC1=O

| conformer | shape | energy above the lowest (kcal/mol) |
| --- | --- | --- |
| 1 | C1-C2-N4-C5 171°; C2-N4-C5-C6 75°; C6-C7-C8-C9 79° | 0.00 |
| 2 | C1-C2-N4-C5 174°; C2-N4-C5-C6 74°; C6-C7-C8-C9 -106° | 0.03 |
| 3 | C1-C2-N4-C5 -170°; C2-N4-C5-C6 -68°; C6-C7-C8-C9 -114° | 1.35 |

## CC(=O)O[C@H]1C[C@H](C#N)OC1=O

| conformer | shape | energy above the lowest (kcal/mol) |
| --- | --- | --- |
| 1 | C1-C2-O4-C5 -178°; C2-O4-C5-C6 -65° | 0.00 |
| 2 | C1-C2-O4-C5 -176°; C2-O4-C5-C6 -68° | 0.53 |
| 3 | C1-C2-O4-C5 178°; C2-O4-C5-C6 80° | 0.65 |
| 4 | C1-C2-O4-C5 173°; C2-O4-C5-C6 151° | 0.78 |
| 5 | C1-C2-O4-C5 178°; C2-O4-C5-C6 84° | 1.19 |

## CC(=O)O[C@H]1C[C@H](C(=O)O)C(=O)O1

| conformer | shape | energy above the lowest (kcal/mol) |
| --- | --- | --- |
| 1 | C1-C2-O4-C5 176°; C2-O4-C5-C6 163°; C6-C7-C8-O9 27°; C7-C8-O10-H21 12°; hydrogen bond O10-H···O12 1.86 Å | 0.00 |
| 2 | C1-C2-O4-C5 -177°; C2-O4-C5-C6 -58°; C6-C7-C8-O9 21°; C7-C8-O10-H21 12°; hydrogen bond O10-H···O12 1.89 Å | 0.41 |
| 3 | C1-C2-O4-C5 175°; C2-O4-C5-C6 162°; C6-C7-C8-O9 -26°; C7-C8-O10-H21 176° | 0.80 |
| 4 | C1-C2-O4-C5 177°; C2-O4-C5-C6 84°; C6-C7-C8-O9 -28°; C7-C8-O10-H21 176° | 1.27 |

## CC(=O)O[C@H]1C[C@@H](C(=O)O)C(=O)O1

| conformer | shape | energy above the lowest (kcal/mol) |
| --- | --- | --- |
| 1 | C1-C2-O4-C5 177°; C2-O4-C5-C6 162°; C6-C7-C8-O9 -28°; C7-C8-O10-H21 -12°; hydrogen bond O10-H···O12 1.84 Å | 0.00 |
| 2 | C1-C2-O4-C5 -175°; C2-O4-C5-C6 74°; C6-C7-C8-O9 5°; C7-C8-O10-H21 -179° | 0.16 |
| 3 | C1-C2-O4-C5 178°; C2-O4-C5-C6 83°; C6-C7-C8-O9 -26°; C7-C8-O10-H21 -12°; hydrogen bond O10-H···O12 1.86 Å | 1.14 |
| 4 | C1-C2-O4-C5 177°; C2-O4-C5-C6 162°; C6-C7-C8-O9 -127°; C7-C8-O10-H21 177° | 1.98 |
| 5 | C1-C2-O4-C5 179°; C2-O4-C5-C6 82°; C6-C7-C8-O9 103°; C7-C8-O10-H21 179° | 2.10 |